## Electron affinities of radicals, computed (gas phase, 298.15 K, ±0.5 kcal/mol)

radical: anion, electron affinity (kcal/mol)
[C]#CCCOP(=O)(O)O: [C-]#CCCOP(=O)(O)O, 91.2
C#CCCOP([O])(=O)O: C#CCCOP(=O)([O-])O, 101.9
[C]#CCOP(=O)(O)O: [C-]#CCOP(=O)(O)O, 95.1
C#CCOP([O])(=O)O: C#CCOP(=O)([O-])O, 104.0
C=CCCOP([O])(=O)O: C=CCCOP(=O)([O-])O, 101.0